Deprotonation enthalpies of O=Cc1cccc(C=CCCO)c1 (calculated, isolated molecules, 298.15 K, ±2 kJ/mol)

| ion formed | atom | deprotonation enthalpy (kJ/mol) |
| --- | --- | --- |
| O=Cc1cccc(C=CCC[O-])c1 | O | 1516.6 |